**Heats of reaction, computed (gas phase, 298.15 K, ±0.03 eV)**

reaction: ΔH (eV); Gibbs energy of reaction (eV)
CC(=O)NCC(CO)OC(C)=O + O (water) → CC(=O)O (acetic acid) + CC(=O)OC(CN)CO: 0.221; 0.144
CC(=O)NCC(CO)OC(C)=O → C=C(CNC(C)=O)OC(C)=O + O (water): 0.421; -0.086